# Tautomers, computed (isolated molecules, 298.15 K, from a machine-learned potential, ±0.02 eV)

| tautomer A | tautomer B | ΔH (A to B) (eV) | ΔG (A to B) (eV) | B at equilibrium (%) |
| --- | --- | --- | --- | --- |
| OCC(O)=Nc1cccc(F)c1 | O=C(CO)Nc1cccc(F)c1 | -0.494 | -0.518 | >99 |
| OC=C(O)Nc1cccc(F)c1 | O=C(CO)Nc1cccc(F)c1 | -1.006 | -1.025 | >99 |
| O=CC(O)Nc1cccc(F)c1 | O=C(CO)Nc1cccc(F)c1 | -0.715 | -0.739 | >99 |